**Computed conformers (gas phase, atoms numbered as in the SMILES, hydrogens last, from a machine-learned potential, ±0.1 kcal/mol)**

**O=C(Nc1ccncn1)C1CCCCCC1**

{"conformer": "1", "shape": "O1-C2-N3-C4 -3°; C2-N3-C4-C5 1°; O1-C2-C10-C11 89°", "energy_above_the_lowest_kcal_per_mol": 0.00}
{"conformer": "2", "shape": "O1-C2-N3-C4 -2°; C2-N3-C4-C5 2°; O1-C2-C10-C11 108°", "energy_above_the_lowest_kcal_per_mol": 0.30}
{"conformer": "3", "shape": "O1-C2-N3-C4 0°; C2-N3-C4-C5 -1°; O1-C2-C10-C11 121°", "energy_above_the_lowest_kcal_per_mol": 1.05}
{"conformer": "4", "shape": "O1-C2-N3-C4 3°; C2-N3-C4-C5 -1°; O1-C2-C10-C11 -115°", "energy_above_the_lowest_kcal_per_mol": 3.70}
{"conformer": "5", "shape": "O1-C2-N3-C4 0°; C2-N3-C4-C5 1°; O1-C2-C10-C11 113°", "energy_above_the_lowest_kcal_per_mol": 4.07}

**O=C(Nc1ccncn1)[C@H]1CCOC1**

{"conformer": "1", "shape": "O1-C2-N3-C4 -1°; C2-N3-C4-C5 2°; O1-C2-C10-C11 110°; hydrogen bond N3-H···O13 2.12 Å", "energy_above_the_lowest_kcal_per_mol": 0.00}
{"conformer": "2", "shape": "O1-C2-N3-C4 0°; C2-N3-C4-C5 -2°; O1-C2-C10-C11 -44°", "energy_above_the_lowest_kcal_per_mol": 1.30}
{"conformer": "3", "shape": "O1-C2-N3-C4 1°; C2-N3-C4-C5 -3°; O1-C2-C10-C11 -47°", "energy_above_the_lowest_kcal_per_mol": 1.32}
{"conformer": "4", "shape": "O1-C2-N3-C4 -1°; C2-N3-C4-C5 2°; O1-C2-C10-C11 -27°", "energy_above_the_lowest_kcal_per_mol": 1.36}
{"conformer": "5", "shape": "O1-C2-N3-C4 1°; C2-N3-C4-C5 0°; O1-C2-C10-C11 -67°", "energy_above_the_lowest_kcal_per_mol": 2.25}

**O=C(Nc1ccncn1)N[C@H]1CC[C@H]2CC[C@H]2C1**

{"conformer": "1", "shape": "O1-C2-N3-C4 -179°; C2-N3-C4-C5 180°; O1-C2-N10-C11 0°; C2-N10-C11-C12 77°; hydrogen bond N10-H···N9 1.93 Å", "energy_above_the_lowest_kcal_per_mol": 0.00}
{"conformer": "2", "shape": "O1-C2-N3-C4 177°; C2-N3-C4-C5 -178°; O1-C2-N10-C11 -3°; C2-N10-C11-C12 157°; hydrogen bond N10-H···N9 1.94 Å", "energy_above_the_lowest_kcal_per_mol": 1.99}
{"conformer": "3", "shape": "O1-C2-N3-C4 178°; C2-N3-C4-C5 -178°; O1-C2-N10-C11 -3°; C2-N10-C11-C12 161°; hydrogen bond N10-H···N9 1.94 Å", "energy_above_the_lowest_kcal_per_mol": 2.59}
{"conformer": "4", "shape": "O1-C2-N3-C4 180°; C2-N3-C4-C5 -179°; O1-C2-N10-C11 1°; C2-N10-C11-C12 -59°; hydrogen bond N10-H···N9 1.93 Å", "energy_above_the_lowest_kcal_per_mol": 3.02}
{"conformer": "5", "shape": "O1-C2-N3-C4 0°; C2-N3-C4-C5 2°; O1-C2-N10-C11 -7°; C2-N10-C11-C12 162°", "energy_above_the_lowest_kcal_per_mol": 3.73}

**O=C(Nc1ccncn1)NC1CCCCC1**

{"conformer": "1", "shape": "O1-C2-N3-C4 180°; C2-N3-C4-C5 180°; O1-C2-N10-C11 -2°; C2-N10-C11-C12 158°; N10 on C11 equatorial; hydrogen bond N10-H···N9 1.95 Å", "energy_above_the_lowest_kcal_per_mol": 0.00}
{"conformer": "2", "shape": "O1-C2-N3-C4 -176°; C2-N3-C4-C5 178°; O1-C2-N10-C11 5°; C2-N10-C11-C12 -156°; N10 on C11 equatorial; hydrogen bond N10-H···N9 1.94 Å", "energy_above_the_lowest_kcal_per_mol": 0.01}
{"conformer": "3", "shape": "O1-C2-N3-C4 -175°; C2-N3-C4-C5 178°; O1-C2-N10-C11 5°; C2-N10-C11-C12 -157°; N10 on C11 axial; hydrogen bond N10-H···N9 1.93 Å", "energy_above_the_lowest_kcal_per_mol": 0.42}
{"conformer": "4", "shape": "O1-C2-N3-C4 180°; C2-N3-C4-C5 -180°; O1-C2-N10-C11 0°; C2-N10-C11-C12 -63°; N10 on C11 equatorial; hydrogen bond N10-H···N9 1.93 Å", "energy_above_the_lowest_kcal_per_mol": 1.50}
{"conformer": "5", "shape": "O1-C2-N3-C4 1°; C2-N3-C4-C5 6°; O1-C2-N10-C11 -8°; C2-N10-C11-C12 -75°; N10 on C11 equatorial", "energy_above_the_lowest_kcal_per_mol": 2.47}

**O=C(Nc1ccncn1)c1ccccc1**

{"conformer": "1", "shape": "O1-C2-N3-C4 -2°; C2-N3-C4-C5 -5°; O1-C2-C10-C11 156°", "energy_above_the_lowest_kcal_per_mol": 0.00}
{"conformer": "2", "shape": "O1-C2-N3-C4 -152°; C2-N3-C4-C5 6°; O1-C2-C10-C11 40°", "energy_above_the_lowest_kcal_per_mol": 5.39}

**O=C(Nc1ccncn1)c1nnsn1**

{"conformer": "1", "shape": "O1-C2-N3-C4 0°; C2-N3-C4-C5 1°; O1-C2-C10-N11 179°", "energy_above_the_lowest_kcal_per_mol": 0.00}
{"conformer": "2", "shape": "O1-C2-N3-C4 0°; C2-N3-C4-C5 0°; O1-C2-C10-N11 1°", "energy_above_the_lowest_kcal_per_mol": 0.81}
{"conformer": "3", "shape": "O1-C2-N3-C4 0°; C2-N3-C4-C5 -180°; O1-C2-C10-N11 180°; hydrogen bond N3-H···N11 2.16 Å", "energy_above_the_lowest_kcal_per_mol": 7.27}